Geometry, computed (isolated molecules, Å, at the energy minimum):

CC(=O)[C@@H]1C[C@@H](Oc2ccccc2)[C@H]2CCC[C@H]21, C16H20O2

Rotational constants (GHz): 0.689, 0.264, 0.225

38
C16H20O2
C 0.1890 -3.4711 -2.2477
C -2.0607 2.3301 0.0911
H 0.9956 -1.1366 1.7991
H -4.8648 3.1039 1.8519
H -3.7931 1.5400 3.4561
H 2.5483 -0.8937 -1.7028
H 0.2512 -4.0241 -3.1796
H -0.7861 -3.6275 -1.7845
C -2.0988 1.1750 2.2104
H -0.1118 -1.5577 -0.4604
H 0.3265 0.6709 -2.4886
C 2.4027 -1.7826 0.2898
H -1.5993 2.5540 -0.8577
H 1.9608 -2.7781 0.2381
C 2.0602 -1.0410 1.5824
C -0.0912 0.3061 -1.5484
H -3.7404 3.5948 -0.2969
H 2.5560 1.2410 -0.7685
C -3.9169 2.6439 1.6149
C 2.3786 0.4145 1.2396
H 3.4584 0.5694 1.2783
H 0.4590 2.1906 -0.5529
C 0.4639 1.1126 -0.3825
C 1.8960 0.5793 -0.2086
H -1.6156 0.4970 2.8996
C 0.3956 -2.0010 -2.4974
H -1.1772 0.3482 -1.6153
C -3.2843 2.9184 0.4123
H 3.4852 -1.9012 0.2129
H 1.9099 1.1248 1.9172
H 0.9381 -3.8355 -1.5436
C -3.3144 1.7648 2.5132
C 1.9024 -0.8541 -0.8251
C 0.4426 -1.0974 -1.2825
C -1.4642 1.4573 0.9983
O -0.2687 0.8339 0.8114
O 0.5510 -1.5594 -3.6161
H 2.6166 -1.4097 2.4429

CC(=O)[C@@H]1C[C@H](Oc2ccccc2)[C@@H]2CCC[C@@H]21, C16H20O2

Rotational constants (GHz): 1.052, 0.215, 0.202

38
C16H20O2
H 1.4470 1.0127 2.3054
H -1.2719 2.6163 0.3774
H -2.3721 0.6529 1.4149
H 3.2204 0.7781 -0.1637
H 2.4218 2.3098 1.6238
H 0.6263 4.3736 1.4970
C -0.8224 -2.6422 -3.4367
H 3.3555 -0.1714 1.3169
H -1.0437 4.7834 1.8545
H -1.0712 -5.5429 -1.7196
H 1.8991 -1.2691 -0.6460
O -0.6818 2.2548 3.4396
H -0.8117 -4.7016 -4.0407
H 1.1460 -1.1704 0.9382
C -1.0495 -2.2183 -1.0786
H 0.6392 0.5647 -1.4695
H -1.2229 -3.9426 0.1679
H 0.9802 2.5358 -0.2654
C -0.6776 2.0062 1.0656
H -0.7111 -2.2618 -4.4426
H 0.1186 4.6383 3.1893
C -0.9640 -0.0368 -0.1091
C 0.6936 1.7187 0.3965
C -1.3036 0.6291 1.2127
C -0.8800 -4.0096 -3.2144
H -0.8218 0.0881 2.0282
C 2.6529 0.3402 0.6611
C -1.0250 -4.4799 -1.9101
C -0.5329 2.7786 2.3573
C -0.9044 -1.7383 -2.3775
C 0.4883 0.3949 -0.4040
C -0.1743 4.2373 2.2241
C 1.5581 -0.5758 0.1209
H -0.8534 -0.6796 -2.5783
C 1.8443 1.4203 1.3727
H -1.6348 0.3373 -0.8896
C -1.1098 -3.5945 -0.8487
O -1.1513 -1.4364 0.0306

CC(=O)[C@@H]1C[C@@H](S)N[C@@H]2CCNC[C@@]21C(=O)N[C@@H]1CCNC1, C15H26N4O2S

Rotational constants (GHz): 0.367, 0.193, 0.159

48
C15H26N4O2S
C 0.5604 1.9377 1.8432
C 3.2538 -1.5562 -2.0841
C -1.8368 1.4023 2.4269
H 4.3302 -1.5608 -1.9266
H 3.1360 -1.6408 0.1180
H -4.0858 1.1522 -0.9002
H -3.7990 -0.7451 0.4311
H -2.5868 -0.5287 3.0527
C -0.6367 1.1021 -0.6731
N 1.7603 -3.4644 -2.3014
H -0.2018 0.0853 2.5913
C -2.6013 0.5102 3.3700
H 3.6536 -3.4001 -3.1709
H -2.0121 2.3049 -1.7690
H 2.4607 -2.3937 -3.9788
C 2.5156 -1.8052 -0.7608
N -3.0145 -0.1120 0.3599
H -0.4799 0.5299 -1.5952
H 1.3157 1.7259 -0.7667
N 0.3975 2.1383 -0.6356
C 0.4313 2.8584 0.6340
H 0.8652 -3.0303 -2.4932
C 2.0728 -3.2687 -0.8882
H 2.9985 -0.5812 -2.5012
H -2.9938 0.0544 -1.7592
N 1.3589 -0.9228 -0.6668
S 1.8627 3.9707 0.6472
H -1.7671 -1.5239 1.2690
H 2.9065 -3.9214 -0.6201
C -0.5801 0.1119 0.5137
C -1.7705 -0.8546 0.4089
H -0.4727 3.4531 0.7261
C -3.1048 0.6815 -0.8595
O -2.1728 2.5556 2.2538
H 1.1159 -0.3596 -1.4590
H -1.6227 -1.4754 -0.4912
C 0.6588 -0.8125 0.4864
C -0.5209 0.8490 1.8793
O 0.9620 -1.4731 1.4695
H 0.5203 2.5267 2.7600
H 1.2281 -3.5054 -0.2474
H 1.5398 1.4495 1.8058
C 2.8137 -2.7256 -3.0053
H -2.1112 0.5635 4.3452
H -3.6215 0.8682 3.4662
H 1.5072 4.6572 -0.4444
C -2.0162 1.7400 -0.8365
H -2.2165 2.4332 -0.0236

CC(=O)[C@@H]1C[C@@H](S)N[C@H]2CCNC[C@]21C(=O)N[C@@H]1CCNC1, C15H26N4O2S

Rotational constants (GHz): 0.490, 0.173, 0.144

48
C15H26N4O2S
H 1.2468 0.5503 -4.6486
C 3.1009 0.9553 -0.8249
H 1.4432 -2.7455 1.7998
H -4.7685 -1.5231 0.2810
H 3.7119 -1.0386 -1.3400
C -2.9749 -0.5185 -0.3478
H 1.1978 1.8492 -1.2785
H 0.1159 1.8829 0.9188
H 2.0483 1.8722 -3.7700
C -0.6147 -0.1128 -0.7043
H 1.7072 1.3005 1.4386
H -0.1522 -2.2311 1.2733
C -3.8486 -1.1315 0.7368
C 1.6096 0.8409 -1.1857
C 3.6797 -0.3973 -0.4536
C 0.6974 0.9893 1.1558
H 0.3118 1.6192 -3.5681
H -2.9645 -1.0966 -1.2677
C -4.5073 1.0844 0.6836
H 0.2564 -1.3482 3.5208
C -3.6154 0.8728 -0.5548
O 1.8593 -0.9706 -2.7399
H -0.0980 0.9175 3.0295
H 5.1819 0.4959 1.1233
H -2.8372 1.6270 -0.6416
N 0.0308 0.2844 2.2524
H 1.7963 -0.6403 3.0014
H -4.3695 2.0604 1.1446
N -1.6116 -0.4313 0.1406
C 1.5405 0.1888 -2.5681
C 0.7916 0.1025 -0.1019
H -4.2010 0.8980 -1.4714
H -3.3505 -1.9373 1.2737
N 2.8811 -0.9573 0.6237
N -4.0856 0.0206 1.6013
H 3.2367 1.6348 0.0177
H -1.4384 -0.2791 1.1338
C 1.4782 -1.2346 0.2808
C 0.8479 -1.8744 1.5163
C 0.7815 -0.8968 2.6795
O -0.8089 0.0263 -1.9102
H -5.5622 0.9867 0.4014
H 1.3947 -1.9122 -0.5740
S 5.4106 -0.2884 0.0615
H -4.7849 -0.1670 2.3063
H 3.6562 1.3715 -1.6670
H 3.3172 -1.8137 0.9435
C 1.2624 1.1146 -3.7214

CC(=O)[C@@H]1C[C@@H](S)N[C@H]2CCNC[C@]21C(=O)N[C@H]1CCNC1, C15H26N4O2S

Rotational constants (GHz): 0.412, 0.185, 0.157

48
C15H26N4O2S
S -2.9914 2.7769 -3.0531
H -2.8025 -2.5239 -1.2820
H -1.2828 -3.2175 -1.9199
H 1.4854 2.3083 0.8825
H 4.3467 -0.7185 0.5535
O 0.0587 -0.4926 2.3393
C 1.8541 -2.8650 1.0614
H -2.4629 2.0046 1.1071
N -0.8825 2.4041 2.3745
H 2.5188 -1.0523 2.0533
C 0.6352 2.8320 0.4393
H -3.2541 -0.0018 -1.9258
H 0.3841 4.0445 2.2080
N 4.0113 -2.7799 0.2292
N -1.1185 2.5766 -1.2414
H -0.9992 4.0659 1.1411
N 1.3333 -0.4644 0.4847
H -1.2258 1.1745 -2.7426
H -3.9028 1.8465 -3.3590
H 2.0077 -3.2808 2.0547
C -1.7200 -2.5784 -1.1592
H 2.9421 -4.6006 0.2663
C -1.1148 -1.2036 -1.2168
C 0.2270 -0.1220 1.1837
C -1.7745 -0.1496 -0.3420
C 2.3069 -1.3844 1.0407
H 1.3222 -0.3331 -0.5134
H 4.6953 -2.9855 -0.4855
H -1.7409 3.1239 -0.6574
C -0.2239 3.4161 1.5584
H 0.5327 1.3785 -1.1382
C -2.7069 0.6728 -1.2612
H 3.3123 -1.0744 -0.8435
C 2.7779 -3.5456 0.0568
H 2.3669 -3.4498 -0.9587
H -2.0583 0.7031 2.2203
C -0.1469 1.8479 -0.4268
H -1.5353 -2.9978 -0.1678
H 1.0258 3.6242 -0.2011
C -0.8092 0.7614 0.4644
C -1.9118 1.6890 -2.0706
H 0.7993 -2.9612 0.8123
H -0.1994 1.8885 2.9161
H -3.4486 1.2016 -0.6615
H -2.3980 -0.6780 0.3846
O -0.1763 -0.9520 -1.9486
C 3.5772 -1.3899 0.1778
C -1.6337 1.4617 1.5664

CC(=O)[C@@H]1C[C@H](S)O[C@@H]2CCCO[C@@H]2C1, C11H18O3S

Rotational constants (GHz): 0.639, 0.414, 0.285

33
C11H18O3S
H -2.5886 1.6591 1.6410
H -1.0376 1.0115 3.5435
H 1.4233 -0.7367 0.4755
H 0.3383 -0.8718 -2.9635
H 0.5454 1.7963 3.6890
H 0.1186 3.0672 1.6058
H 2.4046 -2.8208 -0.3810
H 2.1406 -4.1737 -1.5114
C -0.7222 2.6046 2.1235
H 0.4509 -2.0455 1.1210
C -0.4492 -0.1166 1.2313
H -1.2522 0.7750 -2.1996
H -2.0609 2.8187 0.4220
C 0.4564 -2.8875 -1.2894
C -1.7149 2.0506 1.1122
C 0.4787 -0.4815 -1.9534
C -0.2056 0.8768 -1.8874
S 0.4942 2.0337 -3.0853
O -0.1513 1.4611 -0.6048
C -1.0976 0.9139 0.3109
C -0.0350 -1.4961 -0.9202
H 2.3996 -2.5219 -2.1106
H -1.8897 0.4109 -0.2538
O -0.3291 -3.7727 -1.5505
H -1.1930 3.3617 2.7516
H -1.2715 -0.6199 1.7629
H 1.5507 -0.3306 -1.8041
C 1.9461 -3.1231 -1.3222
O 0.4192 0.4780 2.1803
C 0.4123 -1.1451 0.5053
H -1.1235 -1.5670 -0.9761
C -0.2102 1.4646 2.9806
H 1.7530 1.9269 -2.6432